Computed geometry (isolated molecules, Å, at the energy minimum)

17
C6H7NO3
H 1.470 -1.716 2.903
C -0.026 -0.921 0.708
C -0.304 1.410 -2.198
H -0.171 -1.409 3.443
H 1.127 -0.272 3.891
H -0.215 -1.967 0.916
H -0.080 2.432 -2.449
C 0.485 -0.130 1.861
C 0.749 -0.925 3.112
O -1.318 -0.418 -3.210
C -0.043 0.875 -0.998
N -0.900 0.726 -3.333
H 0.396 1.552 -0.279
C -0.266 -0.487 -0.546
O 0.680 1.070 1.817
O -0.943 1.375 -4.371
H -0.642 -1.194 -1.267
SMILES: CC(=O)/C=C\C=C/[N+](=O)[O-]

17
C6H7NO3
H 1.246 -0.863 -1.906
N 0.166 1.916 3.104
H 2.088 0.433 -0.135
O -1.727 -0.795 -0.490
O 0.828 2.573 3.901
H -2.172 -2.067 -2.612
C 0.896 1.402 1.958
O -1.025 1.673 3.208
H 1.938 1.673 1.984
C 0.280 0.681 1.018
H -0.775 0.470 1.099
H -0.852 -1.196 -3.434
C 1.035 0.178 -0.113
C 0.554 -0.565 -1.128
C -0.852 -1.023 -1.302
H -0.505 -2.695 -2.587
C -1.123 -1.796 -2.565
SMILES: CC(=O)/C=C\C=C\[N+](=O)[O-]

19
C4H9NO4S
C 2.633 -0.070 -1.937
O -2.533 -1.198 1.025
H 2.172 0.684 -2.566
O 2.165 -1.300 0.322
C -0.617 -1.342 -0.326
S 1.721 -0.186 -0.446
O 0.299 -0.505 -1.066
H -3.184 1.252 1.538
H -0.058 -2.065 0.266
H -0.433 1.100 0.536
N -1.302 0.699 0.847
H 3.639 0.230 -1.657
H -1.928 2.501 1.651
H -1.956 1.148 2.799
C -1.573 -0.589 0.582
O 1.660 1.107 0.158
H -1.206 -1.863 -1.073
C -2.139 1.442 1.766
H 2.638 -1.043 -2.419
SMILES: CNC(=O)COS(C)(=O)=O

38
C12H22N2O2
N -2.497 -1.750 2.295
H -3.788 1.031 1.092
H 0.785 -2.839 -1.020
H 2.629 0.575 0.130
H 2.707 2.023 -2.436
O -0.686 -1.815 0.849
H -1.631 1.014 2.223
C 1.689 0.912 -0.322
C 1.648 2.436 -0.228
H 0.767 0.666 -2.260
C -3.639 -0.842 2.215
H -3.338 -0.392 0.136
H 1.449 2.749 0.798
C -1.290 -1.078 1.903
H -0.234 -1.526 -1.567
C 1.864 -1.110 -1.763
H 0.775 0.542 1.539
H 3.517 0.288 -4.074
C -0.866 0.770 0.226
C 0.694 -1.753 -1.037
C -1.736 0.307 1.394
H -4.552 -1.391 1.987
C 1.710 0.400 -1.762
O 2.690 0.726 -3.865
H 1.372 -1.653 1.002
N 2.836 1.018 -2.461
H -0.909 1.855 0.133
H 2.597 2.882 -0.522
H 2.812 -1.358 -1.276
H 1.916 -1.475 -2.788
H 0.864 2.854 -0.861
H -3.802 -0.279 3.143
C 0.554 0.278 0.498
H -1.244 0.348 -0.707
H -2.420 -2.255 3.162
C 0.547 -1.258 0.393
C -3.220 0.103 1.101
H -0.570 -1.004 2.728
SMILES: C[C@H]1[C@H]2C[C@H]3CCN[C@H]3O[C@H]2CC[C@@H]1NO

38
C12H22N2O2
H 1.018 -4.246 0.457
H 2.866 -2.159 -2.567
H 3.193 -3.921 -0.472
C 0.957 2.092 -0.540
H 1.735 -1.899 0.786
C 0.596 0.631 -0.708
C 1.489 -1.428 -1.242
H 0.675 0.201 1.359
N 2.648 -2.209 -1.584
O -2.394 2.862 2.850
C -1.308 0.882 0.953
H -3.294 1.389 0.273
H 2.361 -4.292 -1.979
H -0.104 0.524 -1.550
H 0.220 -3.798 -1.053
H -1.004 2.915 -0.936
H 0.029 3.952 0.030
H -1.688 4.139 1.573
C 0.977 -2.091 0.021
H 1.387 2.467 -1.469
C -2.485 0.717 -0.007
H -1.630 0.521 1.934
H -3.325 2.645 2.772
H -1.084 -1.626 -0.334
C 1.047 -3.554 -0.383
H -0.139 2.375 1.935
H -2.865 -0.303 0.022
O 1.795 -0.069 -1.036
N -2.028 3.186 1.495
H -0.707 -1.831 1.375
H -2.219 0.942 -1.039
C -0.064 0.070 0.559
C -0.325 -1.435 0.431
H 1.730 2.165 0.228
C -0.263 2.912 -0.134
C -0.890 2.345 1.133
H 0.699 -1.472 -2.016
C 2.391 -3.599 -1.137
SMILES: C[C@H]1[C@H]2C[C@H]3CCN[C@@H]3O[C@@H]2CC[C@H]1NO

31
C13H18
H 0.181 1.308 -3.511
C -1.104 -2.396 0.399
C -2.089 -1.479 2.824
H -2.465 -1.120 3.772
H -0.670 1.401 0.293
H -0.690 0.131 2.604
H 3.727 2.460 0.376
C 2.329 1.620 -1.064
H 2.857 2.033 -1.927
C -0.938 0.455 -1.731
C -1.089 -0.776 2.165
H 0.482 2.628 -1.448
C 0.465 -0.421 0.220
H -2.498 -4.012 0.616
H 2.318 3.471 0.058
H -1.345 -0.553 -1.793
C -0.583 -1.222 0.942
C 0.318 0.786 -2.567
H -3.383 -3.194 2.779
H 2.161 2.034 1.059
C -2.107 -3.104 1.054
H -1.739 1.170 -1.914
H 0.953 -1.051 -0.528
C 2.656 2.441 0.177
H -0.717 -2.761 -0.544
C 0.847 1.600 -1.367
H 0.931 -0.099 -2.742
H 2.694 0.597 -0.944
C -0.138 0.810 -0.454
C -2.604 -2.647 2.268
H 1.237 -0.111 0.928
SMILES: CC[C@H]1CC[C@H]1Cc1ccccc1